Bond lengths and angles (calculated, gas phase, atoms numbered as in the SMILES, hydrogens last)

CC(C)[C@@]1(S)C[C@@H](C(=O)O)C[C@@]1(O)P(C)C

bond: length (Å)
- C1-C2: 1.527
- C2-C3: 1.527
- C2-C4: 1.540
- C4-S5: 1.852
- C4-C6: 1.531
- C6-C7: 1.550
- C7-C8: 1.508
- C8=O9: 1.203
- C8-O10: 1.350
- C7-C11: 1.530
- C11-C12: 1.541
- C12-O13: 1.412
- C12-P14: 1.892
- P14-C15: 1.838
- P14-C16: 1.837
- C12-C4: 1.568

angle: value (degrees)
- C1-C2-C3: 109.6
- C1-C2-C4: 113.4
- C3-C2-C4: 112.7
- C2-C4-S5: 107.0
- C2-C4-C6: 112.3
- C2-C4-C12: 116.2
- S5-C4-C6: 110.2
- S5-C4-C12: 108.9
- C6-C4-C12: 102.2
- C4-C6-C7: 105.9
- C6-C7-C8: 111.6
- C6-C7-C11: 106.1
- C8-C7-C11: 113.0
- C7-C8-O9: 126.5

CC(C)[C@@]1(S)C[C@H](C(=O)O)C[C@]1(O)P(C)C

bond: length (Å)
- C1-C2: 1.529
- C2-C3: 1.528
- C2-C4: 1.546
- C4-S5: 1.837
- C4-C6: 1.542
- C6-C7: 1.553
- C7-C8: 1.503
- C8=O9: 1.207
- C8-O10: 1.346
- C7-C11: 1.535
- C11-C12: 1.523
- C12-O13: 1.442
- C12-P14: 1.881
- P14-C15: 1.834
- P14-C16: 1.838
- C12-C4: 1.568

angle: value (degrees)
- C1-C2-C3: 108.8
- C1-C2-C4: 112.1
- C3-C2-C4: 114.4
- C2-C4-S5: 107.2
- C2-C4-C6: 111.1
- C2-C4-C12: 115.8
- S5-C4-C6: 110.1
- S5-C4-C12: 111.9
- C6-C4-C12: 100.7
- C4-C6-C7: 106.7
- C6-C7-C8: 110.5
- C6-C7-C11: 105.5
- C8-C7-C11: 112.8
- C7-C8-O9: 125.9

CC(C)[C@@]1(S)CCC[C@@]1(F)SC[C@@H]1CCCSCOC1

bond: length (Å)
- C1-C2: 1.524
- C2-C3: 1.526
- C2-C4: 1.539
- C4-S5: 1.846
- C4-C6: 1.535
- C6-C7: 1.543
- C7-C8: 1.537
- C8-C9: 1.526
- C9-F10: 1.389
- C9-S11: 1.816
- S11-C12: 1.813
- C12-C13: 1.529
- C13-C14: 1.535
- C14-C15: 1.536
- C15-C16: 1.525
- C16-S17: 1.811
- S17-C18: 1.806
- C18-O19: 1.409
- O19-C20: 1.416
- C9-C4: 1.551
- C20-C13: 1.524

angle: value (degrees)
- C1-C2-C3: 110.0
- C1-C2-C4: 113.6
- C3-C2-C4: 111.8
- C2-C4-S5: 111.7
- C2-C4-C6: 113.2
- C2-C4-C9: 115.5
- S5-C4-C6: 109.8
- S5-C4-C9: 104.6
- C6-C4-C9: 101.1
- C4-C6-C7: 106.7
- C6-C7-C8: 106.3
- C7-C8-C9: 104.9
- C8-C9-F10: 109.8
- C8-C9-S11: 112.6

CC(C)[C@@]1(S)CCC[C@@]1(F)SC[C@H]1CCCSCOC1

bond: length (Å)
- C1-C2: 1.524
- C2-C3: 1.526
- C2-C4: 1.539
- C4-S5: 1.845
- C4-C6: 1.536
- C6-C7: 1.544
- C7-C8: 1.537
- C8-C9: 1.525
- C9-F10: 1.393
- C9-S11: 1.815
- S11-C12: 1.815
- C12-C13: 1.530
- C13-C14: 1.536
- C14-C15: 1.538
- C15-C16: 1.531
- C16-S17: 1.810
- S17-C18: 1.803
- C18-O19: 1.406
- O19-C20: 1.423
- C9-C4: 1.550
- C20-C13: 1.525

angle: value (degrees)
- C1-C2-C3: 110.0
- C1-C2-C4: 113.8
- C3-C2-C4: 111.8
- C2-C4-S5: 111.8
- C2-C4-C6: 113.2
- C2-C4-C9: 115.6
- S5-C4-C6: 109.9
- S5-C4-C9: 104.7
- C6-C4-C9: 101.1
- C4-C6-C7: 106.7
- C6-C7-C8: 106.3
- C7-C8-C9: 104.7
- C8-C9-F10: 109.8
- C8-C9-S11: 112.6

CC(C)[C@@]1(S[C@@H]2NCCO2)CCCC[C@@H]2CCNC[C@@H]21

bond: length (Å)
- C1-C2: 1.527
- C2-C3: 1.527
- C2-C4: 1.552
- C4-S5: 1.859
- S5-C6: 1.836
- C6-N7: 1.445
- N7-C8: 1.468
- C8-C9: 1.541
- C9-O10: 1.432
- C4-C11: 1.540
- C11-C12: 1.528
- C12-C13: 1.526
- C13-C14: 1.529
- C14-C15: 1.554
- C15-C16: 1.537
- C16-C17: 1.524
- C17-N18: 1.459
- N18-C19: 1.458
- C19-C20: 1.537
- C20-C4: 1.546
- O10-C6: 1.415
- C20-C15: 1.544

angle: value (degrees)
- C1-C2-C3: 108.4
- C1-C2-C4: 113.9
- C3-C2-C4: 113.9
- C2-C4-S5: 110.1
- C2-C4-C11: 110.4
- C2-C4-C20: 112.0
- S5-C4-C11: 101.2
- S5-C4-C20: 110.4
- C11-C4-C20: 112.2
- C4-S5-C6: 109.2
- S5-C6-N7: 113.9
- S5-C6-O10: 104.8
- N7-C6-O10: 106.8
- C6-N7-C8: 103.1

CC(C)[C@@]1(SCc2nncc(S)c2NC=O)C[C@@H](C(F)(F)F)CN1

bond: length (Å)
- C1-C2: 1.524
- C2-C3: 1.524
- C2-C4: 1.532
- C4-S5: 1.888
- S5-C6: 1.829
- C6-C7: 1.499
- C7:N8: 1.329
- N8:N9: 1.334
- N9:C10: 1.322
- C10:C11: 1.405
- C11-S12: 1.752
- C11:C13: 1.386
- C13-N14: 1.406
- N14-C15: 1.362
- C15=O16: 1.213
- C4-C17: 1.526
- C17-C18: 1.532
- C18-C19: 1.504
- C19-F20: 1.340
- C19-F21: 1.339
- C19-F22: 1.340
- C18-C23: 1.541
- C23-N24: 1.464
- N24-C4: 1.441
- C13:C7: 1.409

angle: value (degrees)
- C1-C2-C3: 110.3
- C1-C2-C4: 113.0
- C3-C2-C4: 112.9
- C2-C4-S5: 112.0
- C2-C4-C17: 113.9
- C2-C4-N24: 111.2
- S5-C4-C17: 112.4
- S5-C4-N24: 105.4
- C17-C4-N24: 101.0
- C4-S5-C6: 111.7
- S5-C6-C7: 115.7
- C6-C7-N8: 114.5
- C6-C7-C13: 122.3
- N8-C7-C13: 123.2